Calculated bond dissociation enthalpy by substituent (isolated molecules, 298.15 K, ±0.02 eV):

{"substituent": "acetyl", "molecule": "CC(=O)c1ccc(Br)cc1", "product": "CC(=O)c1[c]cc(Br)cc1 + [H]", "bond_dissociation_enthalpy_ev": 4.854}
{"substituent": "fluoro", "molecule": "Fc1ccc(Br)cc1", "product": "Fc1[c]cc(Br)cc1 + [H]", "bond_dissociation_enthalpy_ev": 5.004}
{"substituent": "2-oxopropyl", "molecule": "CC(=O)Cc1ccc(Br)cc1", "product": "CC(=O)Cc1[c]cc(Br)cc1 + [H]", "bond_dissociation_enthalpy_ev": 4.889}
{"substituent": "chloro", "molecule": "Clc1ccc(Br)cc1", "product": "Clc1[c]cc(Br)cc1 + [H]", "bond_dissociation_enthalpy_ev": 4.970}
{"substituent": "methylsulfonyloxy", "molecule": "CS(=O)(=O)Oc1ccc(Br)cc1", "product": "CS(=O)(=O)Oc1[c]cc(Br)cc1 + [H]", "bond_dissociation_enthalpy_ev": 5.016}
{"substituent": "methoxy", "molecule": "COc1ccc(Br)cc1", "product": "COc1[c]cc(Br)cc1 + [H]", "bond_dissociation_enthalpy_ev": 4.889}
{"substituent": "azidocarbonyl", "molecule": "[N-]=[N+]=NC(=O)c1ccc(Br)cc1", "product": "[N-]=[N+]=NC(=O)c1[c]cc(Br)cc1 + [H]", "bond_dissociation_enthalpy_ev": 4.932}
{"substituent": "phosphono", "molecule": "O=P(O)(O)c1ccc(Br)cc1", "product": "O=P(O)(O)c1[c]cc(Br)cc1 + [H]", "bond_dissociation_enthalpy_ev": 4.963}